Enthalpies of homolysis, calculated (isolated molecules, 298.15 K, ±2 kJ/mol):

**NCN(C=O)CC(N)=O**

| bond | radicals formed | enthalpy of homolysis (kJ/mol) |
| --- | --- | --- |
| C-N | amino radical, [NH2] + [CH2]N(C=O)CC(N)=O | 353 |
| C-N | [CH2]N + NC(=O)C[N]C=O | 388 |
| C-N | NC[N]CC(N)=O + formyl radical, [CH]=O | 396 |
| C-N | NC[N]C=O + [CH2]C(N)=O | 390 |
| C-C | [CH2]N(C=O)CN + N[C]=O | 348 |
| C-N | NCN(C=O)C[C]=O + amino radical, [NH2] | 431 |
| N-H | [NH]CN(C=O)CC(N)=O + hydrogen atom, [H] | 433 |
| C-H | N[CH]N(C=O)CC(N)=O + hydrogen atom, [H] | 386 |
| C-H | NCN([C]=O)CC(N)=O + hydrogen atom, [H] | 401 |
| C-H | NCN([CH]C(N)=O)C=O + hydrogen atom, [H] | 376 |
| N-H | [NH]C(=O)CN(C=O)CN + hydrogen atom, [H] | 487 |

**O=CN(CF)CC(F)F**

| bond | radicals formed | enthalpy of homolysis (kJ/mol) |
| --- | --- | --- |
| C-N | formyl radical, [CH]=O + FC[N]CC(F)F | 392 |
| C-N | O=C[N]CC(F)F + [CH2]F | 419 |
| C-F | [CH2]N(C=O)CC(F)F + fluorine atom, [F] | 454 |
| C-N | O=C[N]CF + [CH2]C(F)F | 403 |
| C-C | [CH2]N(C=O)CF + F[CH]F | 370 |
| C-F | O=CN(CF)C[CH]F + fluorine atom, [F] | 504 |
| C-H | O=[C]N(CF)CC(F)F + hydrogen atom, [H] | 399 |
| C-H | O=CN([CH]F)CC(F)F + hydrogen atom, [H] | 417 |
| C-H | O=CN([CH]C(F)F)CF + hydrogen atom, [H] | 407 |
| C-H | O=CN(CF)C[C](F)F + hydrogen atom, [H] | 426 |

**O=CN(CO)CBr**

| bond | radicals formed | enthalpy of homolysis (kJ/mol) |
| --- | --- | --- |
| C-N | formyl radical, [CH]=O + OC[N]CBr | 398 |
| C-N | O=C[N]CBr + [CH2]O | 413 |
| C-O | [CH2]N(C=O)CBr + hydroxyl radical, [OH] | 387 |
| C-N | O=C[N]CO + [CH2]Br | 392 |
| C-Br | [CH2]N(C=O)CO + bromine atom, [Br] | 269 |
| C-H | O=[C]N(CO)CBr + hydrogen atom, [H] | 399 |
| C-H | O=CN([CH]O)CBr + hydrogen atom, [H] | 402 |
| O-H | [O]CN(C=O)CBr + hydrogen atom, [H] | 445 |
| C-H | O=CN([CH]Br)CO + hydrogen atom, [H] | 404 |

**O=CN(CO)CC(F)F**

| bond | radicals formed | enthalpy of homolysis (kJ/mol) |
| --- | --- | --- |
| C-N | formyl radical, [CH]=O + OC[N]CC(F)F | 398 |
| C-N | O=C[N]CC(F)F + [CH2]O | 408 |
| C-O | [CH2]N(C=O)CC(F)F + hydroxyl radical, [OH] | 387 |
| C-N | O=C[N]CO + [CH2]C(F)F | 399 |
| C-C | [CH2]N(C=O)CO + F[CH]F | 370 |
| C-F | O=CN(CO)C[CH]F + fluorine atom, [F] | 510 |
| C-H | O=[C]N(CO)CC(F)F + hydrogen atom, [H] | 399 |
| C-H | O=CN([CH]O)CC(F)F + hydrogen atom, [H] | 400 |
| O-H | [O]CN(C=O)CC(F)F + hydrogen atom, [H] | 448 |
| C-H | O=CN([CH]C(F)F)CO + hydrogen atom, [H] | 404 |
| C-H | O=CN(CO)C[C](F)F + hydrogen atom, [H] | 432 |

**O=CN(CO)CF**

| bond | radicals formed | enthalpy of homolysis (kJ/mol) |
| --- | --- | --- |
| C-N | formyl radical, [CH]=O + OC[N]CF | 402 |
| C-N | O=C[N]CF + [CH2]O | 408 |
| C-O | [CH2]N(C=O)CF + hydroxyl radical, [OH] | 390 |
| C-N | O=C[N]CO + [CH2]F | 416 |
| C-F | [CH2]N(C=O)CO + fluorine atom, [F] | 458 |
| C-H | O=[C]N(CO)CF + hydrogen atom, [H] | 400 |
| C-H | O=CN([CH]O)CF + hydrogen atom, [H] | 394 |
| O-H | [O]CN(C=O)CF + hydrogen atom, [H] | 447 |
| C-H | O=CN([CH]F)CO + hydrogen atom, [H] | 416 |

**O=CN(CS)CB(O)O**

| bond | radicals formed | enthalpy of homolysis (kJ/mol) |
| --- | --- | --- |
| C-N | formyl radical, [CH]=O + OB(O)C[N]CS | 391 |
| C-N | O=C[N]CB(O)O + [CH2]S | 353 |
| C-S | [CH2]N(C=O)CB(O)O + sulfanyl radical, [SH] | 284 |
| C-N | O=C[N]CS + [CH2]B(O)O | 378 |
| C-B | [CH2]N(C=O)CS + O[B]O | 414 |
| B-O | O=CN(CS)C[B]O + hydroxyl radical, [OH] | 631 |
| C-H | O=[C]N(CS)CB(O)O + hydrogen atom, [H] | 403 |
| C-H | O=CN([CH]S)CB(O)O + hydrogen atom, [H] | 386 |
| S-H | O=CN(C[S])CB(O)O + hydrogen atom, [H] | 369 |
| C-H | O=CN([CH]B(O)O)CS + hydrogen atom, [H] | 369 |
| O-H | [O]B(O)CN(C=O)CS + hydrogen atom, [H] | 481 |

**O=CN(CS)CBr**

| bond | radicals formed | enthalpy of homolysis (kJ/mol) |
| --- | --- | --- |
| C-N | formyl radical, [CH]=O + SC[N]CBr | 390 |
| C-N | O=C[N]CBr + [CH2]S | 385 |
| C-S | [CH2]N(C=O)CBr + sulfanyl radical, [SH] | 291 |
| C-N | O=C[N]CS + [CH2]Br | 390 |
| C-Br | [CH2]N(C=O)CS + bromine atom, [Br] | 271 |
| C-H | O=[C]N(CS)CBr + hydrogen atom, [H] | 398 |
| C-H | O=CN([CH]S)CBr + hydrogen atom, [H] | 387 |
| S-H | O=CN(C[S])CBr + hydrogen atom, [H] | 367 |
| C-H | O=CN([CH]Br)CS + hydrogen atom, [H] | 404 |

**O=CN(CS)CCCl**

| bond | radicals formed | enthalpy of homolysis (kJ/mol) |
| --- | --- | --- |
| C-N | formyl radical, [CH]=O + SC[N]CCCl | 392 |
| C-N | O=C[N]CCCl + [CH2]S | 373 |
| C-S | [CH2]N(C=O)CCCl + sulfanyl radical, [SH] | 287 |
| C-N | O=C[N]CS + [CH2]CCl | 388 |
| C-C | [CH2]N(C=O)CS + [CH2]Cl | 345 |
| C-Cl | [CH2]CN(C=O)CS + chlorine atom, [Cl] | 353 |
| C-H | O=[C]N(CS)CCCl + hydrogen atom, [H] | 397 |
| C-H | O=CN([CH]S)CCCl + hydrogen atom, [H] | 387 |
| S-H | O=CN(C[S])CCCl + hydrogen atom, [H] | 367 |
| C-H | O=CN([CH]CCl)CS + hydrogen atom, [H] | 391 |
| C-H | O=CN(CS)C[CH]Cl + hydrogen atom, [H] | 414 |